Tautomers, computed (isolated molecules, 298.15 K, machine-learned potential, ±0.5 kcal/mol):

tautomer A: tautomer B | ΔH (A to B) (kcal/mol) | ΔG (A to B) (kcal/mol)
COc1cccc(C(=N)O)n1: COc1cccc(C(N)=O)n1 | -11.9 | -12.5